**Cube of single atoms of H and O, H10O9, calculated**

Start (Å):
H 0.04 0.05 -0.05
H 1.11 0.05 0.00
O 1.94 0.04 0.06
H 2.18 0.94 0.09
H 2.15 1.89 -0.03
H 1.42 2.32 0.06
O 0.42 2.20 -0.09
H 0.06 1.56 0.07
O -0.00 -0.03 1.66
H 1.61 0.02 2.35
O 2.26 0.31 2.17
O 2.06 1.49 2.18
O 2.01 2.23 2.24
H 0.86 2.16 2.22
O 0.06 2.09 2.16
O 0.03 1.00 2.29
O 2.18 0.09 1.01
H 2.09 2.24 1.09
H 0.05 2.19 1.14

Relaxed: H2O3, 2 HO2, 2 H2O and H2 (hydrogen)
Energy released: 101.3 eV, ±2%


**Pair of linked rings of single atoms of C, C24**

Start (Å):
C 2.54 -0.09 -0.01
C 2.05 1.12 0.04
C 1.20 2.04 0.01
C 0.03 2.47 -0.00
C -1.37 2.29 -0.04
C -2.17 1.16 0.04
C -2.39 -0.06 0.01
C -2.13 -1.19 -0.03
C -1.23 -2.26 0.11
C -0.02 -2.46 -0.00
C 1.23 -2.02 0.07
C 2.19 -1.16 0.03
C 5.11 0.07 0.01
C 4.65 -0.08 1.34
C 3.73 -0.04 2.07
C 2.57 0.08 2.37
C 1.25 0.11 2.37
C 0.39 0.06 1.27
C 0.12 0.05 -0.10
C 0.46 -0.13 -1.15
C 1.34 0.07 -2.19
C 2.52 -0.05 -2.36
C 3.73 -0.04 -2.03
C 4.66 0.08 -1.23

Relaxed: 2 C12
Energy released: 10.4 eV, ±2%

Heated to 2200 K, 1.5 ps at each temperature: C24


**Spring of single atoms of H, O and Si, Si8H8O8**

Start (Å):
Si 2.13 -0.03 -0.05
Si 0.58 1.93 0.58
Si -0.82 1.95 0.77
H -1.82 0.99 1.10
H -2.03 -0.19 1.37
Si -1.63 -1.33 1.80
O -0.36 -2.18 1.99
O 0.97 -1.80 2.24
O 1.77 -0.88 2.57
O 2.14 0.35 2.82
Si 1.38 1.46 2.98
H 0.22 2.02 3.33
Si -1.05 1.81 3.72
O -2.05 0.80 3.93
H -2.02 -0.48 4.19
Si -1.27 -1.62 4.40
O -0.07 -2.09 4.66
H 1.21 -1.66 5.11
O 2.07 -0.62 5.33
O 1.92 0.77 5.60
H 1.08 1.67 5.91
H -0.08 2.16 6.18
Si -1.44 1.49 6.47
H -2.17 0.50 6.73

Relaxed: Si8H8O8
Energy released: 1288 kcal/mol, ±2%

Relaxed positions (Å):
Si 0.70 -0.20 1.48
Si 1.81 1.88 1.13
Si -0.07 2.43 2.46
H -1.38 2.44 1.75
H -0.76 -0.21 1.68
Si -0.77 -3.25 2.11
O 0.23 -2.68 0.94
O 0.96 -1.49 0.45
O 1.50 -0.58 2.93
O 3.03 1.07 4.52
Si 2.35 0.85 3.17
H 0.31 1.21 5.44
Si -0.74 1.47 4.43
O -1.87 0.10 4.67
H -2.73 0.37 5.01
Si -1.76 -1.80 4.70
O -1.18 -2.07 3.21
H 1.40 -1.71 4.04
O 1.12 -2.35 4.77
O 0.09 -1.52 5.36
H 0.30 -1.57 6.30
H -2.34 4.27 3.71
Si -1.06 3.73 4.22
H -0.46 4.62 5.23


**Star of single atoms of Si, Si21**

Start (Å):
Si (-0.12, 8.41, -0.10); Si (-0.64, 6.12, 0.06); Si (-1.42, 3.75, 0.04); Si (-2.20, 1.50, -0.02); Si (-3.00, -0.85, 0.00); Si (-3.73, -3.14, 0.08); Si (-4.55, -5.34, 0.18); Si (-2.17, -4.75, -0.02); Si (-0.26, -3.40, 0.02); Si (1.60, -2.01, -0.02); Si (3.68, -0.49, 0.06); Si (5.57, 0.84, 0.02); Si (7.52, 2.31, 0.02); Si (3.65, 2.63, -0.09); Si (1.20, 2.61, 0.03); Si (-3.57, 2.61, 0.04); Si (-6.05, 2.63, -0.04); Si (-5.65, 0.78, 0.02); Si (2.22, -4.81, -0.02); Si (4.10, -6.21, 0.14); Si (3.69, -3.12, 0.02)

Relaxed: Si21
Energy released: 2110 kJ/mol, ±2%


**Wheel of single atoms of C and F, C22F4**

Start (Å):
C 3.53 0.01 -0.04
C 3.22 1.17 -0.05
C 2.79 2.15 -0.01
C 1.79 3.05 -0.01
C 0.57 3.45 0.11
C -0.51 3.36 0.05
C -1.83 3.16 -0.02
C -2.72 2.17 -0.02
C -3.29 1.26 -0.01
C -3.62 -0.06 0.01
C -3.34 -1.17 0.01
C -2.75 -2.23 -0.01
C -1.78 -3.12 0.07
C -0.60 -3.47 0.12
C 0.52 -3.37 0.01
C 1.74 -3.19 -0.07
C 2.74 -2.23 -0.01
C 3.23 -1.18 -0.11
F -1.13 -0.08 -0.07
F -0.02 0.02 0.04
F 1.24 -0.02 0.06
F 2.40 0.10 -0.12
C 0.00 -2.46 0.05
C 0.01 -1.31 0.02
C -0.03 1.20 0.00
C 0.01 2.47 0.04

Relaxed: C22F4
Energy released: 2390 kcal/mol, ±2%

Heated to 2200 K, 1.5 ps at each temperature: C21F3 and CF


**Wheel of single atoms of H, O and Si, Si11H10O5**

Start (Å):
O 4.26 -0.03 0.10
O 3.06 2.67 0.01
Si 2.16 3.64 -0.08
Si 0.73 4.12 0.02
Si -0.71 4.14 -0.01
O -2.17 3.60 0.04
H -3.31 2.64 0.01
Si -3.86 1.44 -0.01
H -4.32 0.07 0.01
H -3.82 -1.37 -0.11
H -3.16 -2.56 -0.00
H -2.08 -3.63 -0.00
H -0.76 -4.15 0.07
Si 0.74 -4.06 -0.04
Si 2.07 -3.72 -0.02
H 3.05 -2.54 0.03
H 3.90 -1.45 0.16
Si -2.79 0.10 -0.11
H -1.34 0.07 -0.06
Si 0.04 -0.02 0.02
H 1.41 0.08 0.01
O 2.91 0.09 0.04
Si 0.09 -2.75 -0.03
Si -0.04 -1.43 0.02
Si -0.02 1.49 -0.07
O -0.05 2.84 -0.07

Relaxed: Si9H4O5, H4Si2 and H2 (hydrogen)
Energy released: 12234 kJ/mol, ±2%

Relaxed positions (Å):
O (2.16, 1.25, -2.54); O (2.52, 4.16, -2.64); Si (2.05, 3.76, -1.25); Si (1.32, 3.89, 0.92); Si (-0.74, 3.60, -0.27); O (-1.95, 4.44, -0.59); H (-4.14, 3.15, -0.20); Si (-4.84, 1.87, 0.01); H (-6.04, 1.98, 0.85); H (-4.46, -1.23, 0.31); H (-1.52, -5.71, 0.21); H (-1.76, -5.01, 0.22); H (0.71, -4.74, 1.59); Si (1.90, -5.77, 1.08); Si (3.24, -4.08, 1.68); H (4.59, -3.58, 1.40); H (2.35, 2.04, -3.10); Si (-3.71, 0.03, 0.10); H (-2.56, -0.14, -0.79); Si (1.18, -0.51, 0.86); H (2.65, -0.67, 1.08); O (2.06, 1.97, -1.24); Si (1.27, -3.17, 1.45); Si (-0.57, -1.84, 1.21); Si (0.91, 1.64, 0.08); O (-0.61, 1.96, -0.50)

Heated to 2200 K, 1.5 ps at each temperature: Si11H8O5 and H2 (hydrogen)